Distorted molecules, calculated positions (Å) and forces (meV/Å, ±9). Atoms in the order of the SMILES, hydrogens last

CO/C=C\N=[N+]=[N-]

Energy above the relaxed shape: 223 meV

| atom | x (Å) | y (Å) | z (Å) | Fx (meV/Å) | Fy (meV/Å) | Fz (meV/Å) |
| --- | --- | --- | --- | --- | --- | --- |
| C1 | 1.671 | -0.362 | 0.949 | -1547 | -2024 | -1468 |
| O2 | 0.527 | 0.226 | 0.301 | 135 | -784 | -128 |
| C3 | -0.245 | -0.708 | -0.361 | 1551 | -806 | 664 |
| C4 | -1.384 | -0.390 | -0.942 | -676 | 688 | -107 |
| N5 | -2.012 | 0.858 | -0.980 | -28 | 2132 | 394 |
| N6 | -1.492 | 1.878 | -0.443 | 438 | -942 | 309 |
| N7 | -1.102 | 2.830 | 0.057 | -725 | -897 | -813 |
| H8 | 2.199 | 0.377 | 1.413 | 1278 | 2164 | 975 |
| H9 | 1.338 | -1.055 | 1.725 | 27 | -153 | -211 |
| H10 | 2.311 | -0.873 | 0.205 | -333 | 165 | 401 |
| H11 | 0.126 | -1.754 | -0.409 | -213 | 913 | 118 |
| H12 | -2.001 | -1.103 | -1.442 | 93 | -456 | -134 |

CC[C@@H](O)CC(=O)CB(O)O

Energy above the relaxed shape: 374 meV

| atom | x (Å) | y (Å) | z (Å) | Fx (meV/Å) | Fy (meV/Å) | Fz (meV/Å) |
| --- | --- | --- | --- | --- | --- | --- |
| C1 | -2.400 | 0.946 | 2.370 | 1347 | -969 | -644 |
| C2 | -1.271 | -0.104 | 2.561 | -949 | -1094 | 50 |
| C3 | -0.048 | 0.066 | 1.668 | -1508 | 383 | -320 |
| O4 | 0.862 | -0.902 | 2.056 | 1309 | -382 | -288 |
| C5 | -0.413 | -0.047 | 0.178 | 839 | -416 | 494 |
| C6 | 0.767 | 0.121 | -0.749 | 934 | 307 | 893 |
| O7 | 1.916 | 0.277 | -0.315 | -863 | -228 | -214 |
| C8 | 0.492 | 0.142 | -2.199 | 1403 | 2003 | -813 |
| B9 | 1.565 | -0.548 | -3.140 | 2155 | 465 | 1460 |
| O10 | 1.200 | -0.964 | -4.357 | -348 | -225 | -432 |
| O11 | 2.908 | -0.656 | -2.728 | -1531 | 660 | 875 |
| H12 | -3.177 | 0.788 | 3.085 | -460 | 19 | 431 |
| H13 | -1.972 | 1.928 | 2.470 | -20 | 528 | 170 |
| H14 | -2.811 | 0.861 | 1.371 | -248 | 58 | -134 |
| H15 | -0.956 | -0.083 | 3.621 | 44 | -112 | -567 |
| H16 | -1.659 | -1.151 | 2.343 | 272 | 1159 | 450 |
| H17 | 0.306 | 1.063 | 1.844 | 646 | 727 | 65 |
| H18 | 1.684 | -0.733 | 1.554 | -607 | -125 | 369 |
| H19 | -1.166 | 0.658 | -0.127 | -387 | 418 | -67 |
| H20 | -0.820 | -1.037 | -0.012 | -142 | -244 | -55 |
| H21 | -0.459 | -0.215 | -2.416 | -1865 | -547 | -347 |
| H22 | 0.488 | 1.265 | -2.493 | 28 | -1618 | 388 |
| H23 | 1.947 | -1.331 | -4.825 | 181 | -108 | -216 |
| H24 | 2.989 | -0.271 | -1.800 | -228 | -657 | -1547 |